# Calculated vibrations (gas phase, harmonic)

## N#Cc1ccc([C@@H]2CC[C@@H](O)CC2)cc1, C13H15NO

Frequencies (harmonic, cm-1): 33, 57, 59, 134, 143, 198, 225, 231, 271, 293, 307, 346, 408, 434, 457, 461, 498, 502, 551, 571, 574, 656, 747, 751, 799, 802, 850, 854, 859, 913, 914, 972, 986, 990, 991, 1040, 1045, 1070, 1100, 1112, 1123, 1139, 1152, 1199, 1216, 1222, 1229, 1255, 1280, 1294, 1308, 1330, 1330, 1345, 1357, 1360, 1376, 1401, 1407, 1445, 1448, 1487, 1492, 1498, 1509, 1547, 1610, 1659, 2280, 2972, 3013, 3024, 3024, 3030, 3038, 3071, 3081, 3084, 3097, 3182, 3183, 3207, 3208, 3836
Zero-point energy: 159.5 kcal/mol
Entropy at 298.15 K (vibrations below 60 cm^-1 counted as 60): 478.2 J/(mol K)
Rotational constants (GHz): 2.407, 0.228, 0.227

## C=CCC(=O)OC(=O)Cc1ccc(F)cc1, C12H11FO3

Frequencies (harmonic, cm-1): 18, 39, 49, 58, 68, 94, 102, 148, 192, 234, 306, 330, 358, 392, 419, 423, 428, 476, 525, 554, 560, 590, 644, 667, 721, 756, 796, 812, 834, 854, 874, 913, 932, 947, 961, 974, 982, 992, 1017, 1036, 1111, 1121, 1144, 1170, 1180, 1227, 1233, 1253, 1268, 1318, 1324, 1326, 1347, 1368, 1445, 1450, 1470, 1471, 1554, 1643, 1659, 1700, 1814, 1850, 3043, 3085, 3092, 3139, 3144, 3177, 3178, 3194, 3216, 3217, 3240
Zero-point energy: 129.0 kcal/mol
Entropy at 298.15 K (vibrations below 60 cm^-1 counted as 60): 520.5 J/(mol K)
Rotational constants (GHz): 0.645, 0.465, 0.312